Computed enthalpies of isomers (isolated molecules, 298.15 K):

**C6H9NS (±0.18 kcal/mol)**

isomer	relative enthalpy (kcal/mol)
C#CC/C=N\CSC	2.7
C#CC/C=N/CSC	0.0

**C14H21NO2S2 (±0.3 kcal/mol)**

isomer	relative enthalpy (kcal/mol)
CCc1ccc(/C(C)=C/SC)c(CN)c1S(C)(=O)=O	1.0
CCc1ccc(/C(C)=C\SC)c(CN)c1S(C)(=O)=O	0.0

**C8H13NO2Si (±0.2 kcal/mol)**

isomer	relative enthalpy (kcal/mol)
C#C/C=N/OC(=O)C[Si](C)(C)C	0.2
C#C/C=N\OC(=O)C[Si](C)(C)C	0.0

**C12H18OSi (±0.2 kcal/mol)**

isomer	relative enthalpy (kcal/mol)
Cc1ccc([C@@H]2O[C@@H]2[Si](C)(C)C)cc1	1.3
Cc1ccc([C@@H]2O[C@H]2[Si](C)(C)C)cc1	0.0

**C10H16O3 (±0.6 kcal/mol)**

isomer	relative enthalpy (kcal/mol)
C=C[C@@H](OC)OC/C=C/CC(C)=O	35.2
C=C(CCO)CO/C=C/CC(C)=O	26.2
O=C(/C=C(\O)C1CCC1)CCCO	8.6
C=CO[C@@H](/C=C/C(C)C)CC(=O)O	5.2
O=C1OC[C@@H](C2CCC2)[C@@H]1CCO	0.0

**C14H8F3N5O (±0.3 kcal/mol)**

isomer	relative enthalpy (kcal/mol)
O=C(/C=N/c1nccc2[nH]ccc12)c1ccc(C(F)(F)F)nn1	0.6
O=C(/C=N\c1nccc2[nH]ccc12)c1ccc(C(F)(F)F)nn1	0.0

**C5H7F3OS (±0.2 kcal/mol)**

isomer	relative enthalpy (kcal/mol)
O[C@@]1(C(F)(F)F)CC[C@@H]1S	2.5
O[C@@]1(C(F)(F)F)CC[C@H]1S	0.0

**C8H15NO (±0.2 kcal/mol)**

isomer	relative enthalpy (kcal/mol)
CC/C=C\C(=O)CN(C)C	2.2
CC/C=C/C(=O)CN(C)C	0.0